Calculated tautomeric equilibria (isolated molecules, 298.15 K, ±0.4 kcal/mol)

| tautomer A | tautomer B | ΔH (A to B) (kcal/mol) | ΔG (A to B) (kcal/mol) | B at equilibrium (%) |
| --- | --- | --- | --- | --- |
| C=CC(O)C(O)C=O | CCC(=O)C(O)C=O | -15.2 | -15.8 | >99 |
| C=CC(O)C(O)C=O | CCC(O)C(=O)C=O | -9.3 | -10.2 | >99 |
| C=CC(O)C(O)C=O | CC=C(O)C(=O)CO | -13.4 | -14.1 | >99 |
| C=CC(O)C(O)C=O | CCC(=O)C(O)=CO | -17.4 | -17.8 | >99 |